Isomers, computed (gas phase, 298.15 K, from a machine-learned potential, ±0.2 kcal/mol):

C6H9F2NO2

{"isomer": "CC(=O)NC/C(O)=C/C(F)F", "enthalpy_above_the_lowest_of_these_kcal_per_mol": 0.0}
{"isomer": "CC(=O)NC/C(O)=C\\C(F)F", "enthalpy_above_the_lowest_of_these_kcal_per_mol": 1.4}

C6H12O4

{"isomer": "COC[C@H](O)[C@@H](O)CC=O", "enthalpy_above_the_lowest_of_these_kcal_per_mol": 0.8}
{"isomer": "COC[C@H](O)[C@H](O)CC=O", "enthalpy_above_the_lowest_of_these_kcal_per_mol": 0.0}

C11H15BN2O5S

{"isomer": "O=C(Oc1nccnc1B(O)O)[C@H]1SCC[C@@H]1CCO", "enthalpy_above_the_lowest_of_these_kcal_per_mol": 0.1}
{"isomer": "O=C(Oc1nccnc1B(O)O)[C@H]1SCC[C@H]1CCO", "enthalpy_above_the_lowest_of_these_kcal_per_mol": 0.0}

C6H4N2O2

{"isomer": "N#CC(=O)/C=C/[C@H](O)C#N", "enthalpy_above_the_lowest_of_these_kcal_per_mol": 0.0}
{"isomer": "N#CC(=O)/C=C\\[C@H](O)C#N", "enthalpy_above_the_lowest_of_these_kcal_per_mol": 2.5}

C13H14F3NO

{"isomer": "C=C[C@H](N/C=C/OC(F)(F)F)c1ccc(C)cc1", "enthalpy_above_the_lowest_of_these_kcal_per_mol": 1.7}
{"isomer": "C=C[C@H](N/C=C\\OC(F)(F)F)c1ccc(C)cc1", "enthalpy_above_the_lowest_of_these_kcal_per_mol": 0.0}

C4H4Cl2O

{"isomer": "O=C(/C=C/Cl)CCl", "enthalpy_above_the_lowest_of_these_kcal_per_mol": 0.0}
{"isomer": "O=C(/C=C\\Cl)CCl", "enthalpy_above_the_lowest_of_these_kcal_per_mol": 2.9}